**Computed heats of reaction (gas phase, 298.15 K, ±3 kJ/mol)**

reaction,type,ΔH (kJ/mol)
CN1CCCC1=O + chlorine (ClCl) = CN1CC(Cl)CC1=O + hydrogen chloride (Cl),chlorination of a saturated carbon,-122.5
CN1CCCC1=O + chlorine (ClCl) = O=C1CCCN1CCl + hydrogen chloride (Cl),chlorination of a saturated carbon,-127.4
COC(=O)C1CC(=O)N(Br)C1 + methane (C) = CC1CC(=O)N(Br)C1 + methyl formate (COC=O),exchange of groups with methane,31.1
COC(=O)C1CC(=O)N(Br)C1 + chlorine (ClCl) = COC(=O)C1CC(=O)N(Br)C1Cl + hydrogen chloride (Cl),chlorination of a saturated carbon,-131.8
COC(=O)C1CC(=O)N(Br)C1 + water (O) = methanol (CO) + O=C(O)C1CC(=O)N(Br)C1,hydrolysis of the C(=O)-O bond,22.4
COC(=O)C1CC(=O)N(Br)C1 + chlorine (ClCl) = COC(=O)C1CN(Br)C(=O)C1Cl + hydrogen chloride (Cl),chlorination of a saturated carbon,-107.9
COC(=O)C1CC(=O)N(C#N)C1 + water (O) = methanol (CO) + N#CN1CC(C(=O)O)CC1=O,hydrolysis of the C(=O)-O bond,23.0
COC(=O)C1CC(=O)N(C#N)C1 + water (O) = COC(=O)C1CC(=O)N(C(N)=O)C1,addition of water to the C≡N bond,-160.9
COC(=O)C1CC(=O)N(C#N)C1 + chlorine (ClCl) = COC(=O)C1CC(=O)N(C#N)C1Cl + hydrogen chloride (Cl),chlorination of a saturated carbon,-123.4
COC(=O)C1CC(=O)N(C#N)C1 + chlorine (ClCl) = N#CN1CC(C(=O)OCCl)CC1=O + hydrogen chloride (Cl),chlorination of a saturated carbon,-115.7
COC(=O)C1CC(=O)N(C(=O)O)C1 + methane (C) = CC1CC(=O)N(C(=O)O)C1 + methyl formate (COC=O),exchange of groups with methane,30.1
COC(=O)C1CC(=O)N(C(=O)O)C1 + methanol (CO) = COC(=O)C1CC(=O)N(C(=O)OC)C1 + water (O),esterification with methanol,6.2
COC(=O)C1CC(=O)N(C(=O)O)C1 + chlorine (ClCl) = COC(=O)C1(Cl)CC(=O)N(C(=O)O)C1 + hydrogen chloride (Cl),chlorination of a saturated carbon,-109.4
COC(=O)C1CC(=O)N(C(=O)O)C1 + water (O) = methanol (CO) + O=C(O)C1CC(=O)N(C(=O)O)C1,hydrolysis of the C(=O)-O bond,23.1